## Bonds broken and formed, computed (gas phase, 298.15 K, bond dissociation enthalpies in kJ/mol, ±2 kJ/mol)

Brc1ccon1 + ammonia, N → NBr + c1cnoc1; broken Br-C in Brc1ccon1 347.7, N-H in ammonia, N 448.6; formed Br-N in NBr 217.8, C-H in c1cnoc1 490.3; ΔH 796.3 - 708.1 = 88.2 kJ/mol

N#Cc1ccc(CN)nn1 + hydrogen chloride, Cl → NCCl + N#Cc1cccnn1; broken C-C in N#Cc1ccc(CN)nn1 401.5, Cl-H in hydrogen chloride, Cl 431.1; formed C-Cl in NCCl 342.8, C-H in N#Cc1cccnn1 460.0; ΔH 832.6 - 802.8 = 29.8 kJ/mol

CSCC(C)NC(C)=O + chlorine, ClCl → CSC(Cl)C(C)NC(C)=O + hydrogen chloride, Cl; broken C-H in CSCC(C)NC(C)=O 392.4, Cl-Cl in chlorine, ClCl 242.0; formed C-Cl in CSC(Cl)C(C)NC(C)=O 329.1, H-Cl in hydrogen chloride, Cl 431.1; ΔH 634.4 - 760.2 = -125.8 kJ/mol

CC(=O)OC1CCC(Cl)C1 + hydrogen chloride, Cl → chlorine, ClCl + acetoxycyclopentane, CC(=O)OC1CCCC1; broken Cl-C in CC(=O)OC1CCC(Cl)C1 346.9, Cl-H in hydrogen chloride, Cl 431.1; formed Cl-Cl in chlorine, ClCl 242.0, C-H in acetoxycyclopentane, CC(=O)OC1CCCC1 404.0; ΔH 778.0 - 646.0 = 132.0 kJ/mol